Calculated isomers of C8H13N3 (gas phase, 298.15 K, from a machine-learned potential, ±2 kJ/mol)

isomer: relative enthalpy (kJ/mol)
CCN(C)c1cccnc1N: 81.8
CCc1cc(CN)cc(N)n1: 33.2
CNc1cc(C)cc(CN)n1: 57.7
CC(C)(C)Cc1cncnn1: 165.5
CCc1ccnc(N(C)C)n1: 64.9
CC(C)c1ccc(NN)cn1: 156.9
CNCNc1cc(C)ccn1: 80.5
NC[C@H](N)Cc1ccncc1: 84.8
CC(C)c1nccc(CN)n1: 61.9
Cc1cnnc(C(C)(C)C)n1: 141.7
CC(C)(C)c1ccnc(N)n1: 0.0
N#CN1CCN(C2CC2)CC1: 248.5